Conformers, calculated (gas phase, atoms numbered as in the SMILES, hydrogens last, ±0.004 eV)

CC(C)C[C@H](O)[C@H](O)c1ccc(F)cc1

conformer	shape	ΔE (eV)
1	C1-C2-C4-C5 -58°; C2-C4-C5-O6 -59°; C4-C5-O6-H26 46°; C4-C5-C7-O8 63°; C5-C7-O8-H28 47°; hydrogen bond O8-H···O6 2.21 Å	0.000
2	C1-C2-C4-C5 58°; C2-C4-C5-O6 -179°; C4-C5-O6-H26 -177°; C4-C5-C7-O8 173°; C5-C7-O8-H28 -169°	0.020
3	C1-C2-C4-C5 -174°; C2-C4-C5-O6 -81°; C4-C5-O6-H26 -175°; C4-C5-C7-O8 175°; C5-C7-O8-H28 -168°; hydrogen bond O6-H···O8 2.18 Å	0.041
4	C1-C2-C4-C5 -179°; C2-C4-C5-O6 179°; C4-C5-O6-H26 69°; C4-C5-C7-O8 176°; C5-C7-O8-H28 -43°; hydrogen bond O8-H···O6 2.14 Å	0.087
5	C1-C2-C4-C5 173°; C2-C4-C5-O6 -61°; C4-C5-O6-H26 -80°; C4-C5-C7-O8 66°; C5-C7-O8-H28 -74°; hydrogen bond O6-H···O8 2.25 Å	0.089

CC(C)C[C@H](O)[C@@H](O)c1ccc(F)cc1

conformer	shape	ΔE (eV)
1	C1-C2-C4-C5 -60°; C2-C4-C5-O6 -56°; C4-C5-O6-H26 -170°; C4-C5-C7-O8 175°; C5-C7-O8-H28 -177°; hydrogen bond O6-H···O8 2.17 Å	0.000
2	C1-C2-C4-C5 177°; C2-C4-C5-O6 -60°; C4-C5-O6-H26 67°; C4-C5-C7-O8 176°; C5-C7-O8-H28 -44°; hydrogen bond O8-H···O6 2.12 Å	0.041
3	C1-C2-C4-C5 -166°; C2-C4-C5-O6 -146°; C4-C5-O6-H26 -170°; C4-C5-C7-O8 177°; C5-C7-O8-H28 -176°; hydrogen bond O6-H···O8 2.19 Å	0.061
4	C1-C2-C4-C5 67°; C2-C4-C5-O6 -72°; C4-C5-O6-H26 -167°; C4-C5-C7-O8 174°; C5-C7-O8-H28 -177°; hydrogen bond O6-H···O8 2.11 Å	0.089
5	C1-C2-C4-C5 73°; C2-C4-C5-O6 -149°; C4-C5-O6-H26 64°; C4-C5-C7-O8 179°; C5-C7-O8-H28 -45°; hydrogen bond O8-H···O6 2.15 Å	0.091

CS(=O)(=O)[C@H]1C[C@H](S)[C@H]2NCN[C@H]3CCCC[C@@]32C1

conformer	shape	ΔE (eV)
1	C1-S2-C5-C6 64°; C6-C7-S8-H27 -176°; S2 on C5 equatorial; S8 on C7 axial; N10 on C9 axial; C17 on C18 axial; C13 on C18 equatorial; C7 on C9 equatorial; C14 on C13 equatorial; C17 on C18 equatorial; C19 on C18 axial; N12 on C13 equatorial; C19 on C18 axial; C9 on C18 equatorial	0.000
2	C1-S2-C5-C6 172°; C6-C7-S8-H27 -174°; S2 on C5 equatorial; S8 on C7 axial; N10 on C9 axial; C17 on C18 axial; C13 on C18 equatorial; C7 on C9 equatorial; C14 on C13 equatorial; C17 on C18 equatorial; C19 on C18 axial; N12 on C13 equatorial; C19 on C18 axial; C9 on C18 equatorial	0.022
3	C1-S2-C5-C6 -65°; C6-C7-S8-H27 -176°; S2 on C5 equatorial; S8 on C7 axial; N10 on C9 axial; C17 on C18 axial; C13 on C18 equatorial; C7 on C9 equatorial; C14 on C13 equatorial; C17 on C18 equatorial; C19 on C18 axial; N12 on C13 equatorial; C19 on C18 axial; C9 on C18 equatorial	0.068
4	C1-S2-C5-C6 61°; C6-C7-S8-H27 -61°	0.205
5	C1-S2-C5-C6 -178°; C6-C7-S8-H27 -64°	0.236

CS(=O)(=O)[C@H]1C[C@H](S)[C@@H]2NCN[C@@H]3CCCC[C@]32C1

conformer	shape	ΔE (eV)
1	C1-S2-C5-C6 78°; C6-C7-S8-H27 170°; S2 on C5 axial; S8 on C7 equatorial; N10 on C9 axial; C17 on C18 axial; C13 on C18 equatorial; C7 on C9 equatorial; C14 on C13 equatorial; C17 on C18 equatorial; C19 on C18 axial; N12 on C13 equatorial; C19 on C18 axial; C9 on C18 equatorial	0.000
2	C1-S2-C5-C6 80°; C6-C7-S8-H27 60°; S2 on C5 axial; S8 on C7 equatorial; N10 on C9 axial; C17 on C18 axial; C13 on C18 equatorial; C7 on C9 equatorial; C14 on C13 equatorial; C17 on C18 equatorial; C19 on C18 axial; N12 on C13 equatorial; C19 on C18 axial; C9 on C18 equatorial	0.040
3	C1-S2-C5-C6 178°; C6-C7-S8-H27 63°	0.203
4	C1-S2-C5-C6 67°; C6-C7-S8-H27 65°	0.213
5	C1-S2-C5-C6 178°; C6-C7-S8-H27 -107°	0.227

CS(=O)(=O)[C@H]1C[C@H](S)[C@@H]2NCN[C@@H]3CCCC[C@@]32C1

conformer	shape	ΔE (eV)
1	C1-S2-C5-C6 66°; C6-C7-S8-H27 -153°; S2 on C5 equatorial; S8 on C7 axial; N10 on C9 equatorial; C17 on C18 axial; C13 on C18 equatorial; C7 on C9 equatorial; C14 on C13 equatorial; C17 on C18 axial; C19 on C18 equatorial; N12 on C13 axial; C19 on C18 axial; C9 on C18 equatorial	0.000
2	C1-S2-C5-C6 -67°; C6-C7-S8-H27 61°; S2 on C5 equatorial; S8 on C7 axial; N10 on C9 equatorial; C17 on C18 axial; C13 on C18 equatorial; C7 on C9 equatorial; C14 on C13 equatorial; C17 on C18 axial; C19 on C18 equatorial; N12 on C13 axial; C19 on C18 axial; C9 on C18 equatorial	0.058
3	C1-S2-C5-C6 172°; C6-C7-S8-H27 -153°; S2 on C5 equatorial; S8 on C7 axial; N10 on C9 equatorial; C17 on C18 axial; C13 on C18 equatorial; C7 on C9 equatorial; C14 on C13 equatorial; C17 on C18 axial; C19 on C18 equatorial; N12 on C13 axial; C19 on C18 axial; C9 on C18 equatorial	0.090
4	C1-S2-C5-C6 -65°; C6-C7-S8-H27 -152°; S2 on C5 equatorial; S8 on C7 axial; N10 on C9 equatorial; C17 on C18 axial; C13 on C18 equatorial; C7 on C9 equatorial; C14 on C13 equatorial; C17 on C18 axial; C19 on C18 equatorial; N12 on C13 axial; C19 on C18 axial; C9 on C18 equatorial	0.121
5	C1-S2-C5-C6 -65°; C6-C7-S8-H27 -43°; S2 on C5 equatorial; S8 on C7 axial; N10 on C9 equatorial; C17 on C18 axial; C13 on C18 equatorial; C7 on C9 equatorial; C14 on C13 equatorial; C17 on C18 axial; C19 on C18 equatorial; N12 on C13 axial; C19 on C18 axial; C9 on C18 equatorial	0.160

CS(=O)(=O)[C@H]1C[C@@H](S)[C@H]2NCN[C@H]3CCCC[C@]32C1

conformer	shape	ΔE (eV)
1	C1-S2-C5-C6 179°; C6-C7-S8-H27 -56°	0.000
2	C1-S2-C5-C6 66°; C6-C7-S8-H27 -56°	0.026
3	C1-S2-C5-C6 -56°; C6-C7-S8-H27 82°	0.055
4	C1-S2-C5-C6 73°; C6-C7-S8-H27 46°; S2 on C5 axial; S8 on C7 axial; N10 on C9 equatorial; C17 on C18 axial; C13 on C18 equatorial; C7 on C9 equatorial; C14 on C13 equatorial; C17 on C18 axial; C19 on C18 equatorial; N12 on C13 axial; C19 on C18 axial; C9 on C18 equatorial	0.129
5	C1-S2-C5-C6 166°; C6-C7-S8-H27 46°; S2 on C5 axial; S8 on C7 axial; N10 on C9 equatorial; C17 on C18 axial; C13 on C18 equatorial; C7 on C9 equatorial; C14 on C13 equatorial; C17 on C18 axial; C19 on C18 equatorial; N12 on C13 axial; C19 on C18 axial; C9 on C18 equatorial	0.178